**Reaction enthalpies from bond strengths, calculated (gas phase, 298.15 K, bond dissociation enthalpies in kJ/mol, ±2 kJ/mol)**

CCCNS(=O)(=O)CC(C)C + Cl (hydrogen chloride) → CCCNS(=O)(=O)C(Cl)C(C)C + [H][H] (hydrogen); broken C-H in CCCNS(=O)(=O)CC(C)C 416.9, Cl-H in Cl (hydrogen chloride) 431.1; formed C-Cl in CCCNS(=O)(=O)C(Cl)C(C)C 339.5, H-H in [H][H] (hydrogen) 435.4; ΔH 848.0 - 774.9 = 73.1 kJ/mol